Calculated reaction energies (gas phase, 298.15 K, machine-learned potential, ±0.6 kcal/mol)

reaction	reaction enthalpy (kcal/mol)	Gibbs energy of reaction (kcal/mol)	log10 K
ClC1CC1c1cc[nH]n1 + Cl ⇌ c1cc(C2CC2)n[nH]1 + ClCl	28.8	28.3	-20.8
ClC1(c2cc[nH]n2)CC1 + Cl ⇌ c1cc(C2CC2)n[nH]1 + ClCl	28.8	27.9	-20.5
Clc1c[nH]nc1C1CC1 + Cl ⇌ c1cc(C2CC2)n[nH]1 + ClCl	26.4	26.0	-19.0
CC(C)c1cc[nH]n1 ⇌ c1cc(C2CC2)n[nH]1 + [H][H]	36.9	29.0	-21.2
O=[N+]([O-])c1cc(C2CC2)n[nH]1 + O ⇌ c1cc(C2CC2)n[nH]1 + O[N+](=O)[O-]	27.0	25.5	-18.7
Clc1cc(C2CC2)n[nH]1 + Cl ⇌ c1cc(C2CC2)n[nH]1 + ClCl	26.4	26.0	-19.0
CCCc1cc[nH]n1 ⇌ c1cc(C2CC2)n[nH]1 + [H][H]	35.7	28.0	-20.5
O=[N+]([O-])c1c[nH]nc1C1CC1 + O ⇌ c1cc(C2CC2)n[nH]1 + O[N+](=O)[O-]	28.3	26.9	-19.7
O=[N+]([O-])c1cc(C2CO2)[nH]n1 + O ⇌ c1cc(C2CO2)[nH]n1 + O[N+](=O)[O-]	26.5	25.2	-18.5
ClC1OC1c1ccn[nH]1 + Cl ⇌ c1cc(C2CO2)[nH]n1 + ClCl	29.7	29.2	-21.4
OCC(O)c1ccn[nH]1 ⇌ c1cc(C2CO2)[nH]n1 + O	23.5	12.6	-9.2
ClC1(c2ccn[nH]2)CO1 + Cl ⇌ c1cc(C2CO2)[nH]n1 + ClCl	29.3	28.6	-21.0
O=[N+]([O-])c1cn[nH]c1C1CO1 + O ⇌ c1cc(C2CO2)[nH]n1 + O[N+](=O)[O-]	29.0	27.6	-20.2
Clc1cc(C2CO2)[nH]n1 + Cl ⇌ c1cc(C2CO2)[nH]n1 + ClCl	27.6	27.2	-19.9
Clc1cn[nH]c1C1CO1 + Cl ⇌ c1cc(C2CO2)[nH]n1 + ClCl	26.1	25.8	-18.9
C=C + Cc1cccc(O)c1 ⇌ C=Cc1cccc(O)c1 + C	-6.9	-5.5	4.0
Oc1cccc(C(Br)CBr)c1 ⇌ C=Cc1cccc(O)c1 + BrBr	26.5	14.8	-10.9
CC(O)c1cccc(O)c1 ⇌ C=Cc1cccc(O)c1 + O	10.1	-1.2	0.9
C=Cc1ccc([N+](=O)[O-])c(O)c1 + O ⇌ C=Cc1cccc(O)c1 + O[N+](=O)[O-]	34.2	32.2	-23.6
CCc1cccc(O)c1 ⇌ C=Cc1cccc(O)c1 + [H][H]	28.2	19.7	-14.4
C=Cc1cc(O)cc(Cl)c1 + Cl ⇌ C=Cc1cccc(O)c1 + ClCl	29.2	28.7	-21.1
OCCc1cccc(O)c1 ⇌ C=Cc1cccc(O)c1 + O	7.7	-3.7	2.7
Oc1cccc(CCCl)c1 ⇌ C=Cc1cccc(O)c1 + Cl	13.0	2.6	-1.9
CC(Cl)c1cccc(F)c1 + Cl ⇌ CCc1cccc(F)c1 + ClCl	29.6	28.7	-21.0
CC + Cc1cccc(F)c1 ⇌ CCc1cccc(F)c1 + C	-2.6	-1.3	1.0
Fc1cccc(CCCl)c1 + Cl ⇌ CCc1cccc(F)c1 + ClCl	28.6	28.1	-20.6
CCc1cc(F)ccc1Cl + Cl ⇌ CCc1cccc(F)c1 + ClCl	29.2	28.4	-20.8
CCc1cc(F)cc([N+](=O)[O-])c1 + O ⇌ CCc1cccc(F)c1 + O[N+](=O)[O-]	29.6	28.2	-20.6
CCc1cccc(F)c1[N+](=O)[O-] + O ⇌ CCc1cccc(F)c1 + O[N+](=O)[O-]	23.1	21.6	-15.8
CCc1cc(F)cc(Cl)c1 + Cl ⇌ CCc1cccc(F)c1 + ClCl	29.0	28.4	-20.9